**Computed bond strengths (isolated molecules, 298.15 K, from a machine-learned potential, ±2 kJ/mol)**

CSC(N)CCC(C)=O

bond: radicals formed | bond dissociation enthalpy (kJ/mol)
C-S: methyl radical, [CH3] + CC(=O)CCC(N)[S] | 310
C-S: C[S] + CC(=O)CC[CH]N | 283
C-N: CS[CH]CCC(C)=O + amino radical, [NH2] | 343
C-C: CS[CH]N + [CH2]CC(C)=O | 343
C-C: [CH2]C(N)SC + [CH2]C(C)=O | 357
C-C: [CH2]CC(N)SC + acetyl radical, C[C]=O | 358
C-C: CSC(N)CC[C]=O + methyl radical, [CH3] | 358
C-H: [CH2]SC(N)CCC(C)=O + hydrogen atom, [H] | 394
C-H: CS[C](N)CCC(C)=O + hydrogen atom, [H] | 371
N-H: CSC([NH])CCC(C)=O + hydrogen atom, [H] | 421
C-H: CSC(N)[CH]CC(C)=O + hydrogen atom, [H] | 414
C-H: CSC(N)C[CH]C(C)=O + hydrogen atom, [H] | 385
C-H: [CH2]C(=O)CCC(N)SC + hydrogen atom, [H] | 404

CSCC(N)CC(C)=O

C-S: methyl radical, [CH3] + CC(=O)CC(N)C[S] | 309
C-S: C[S] + [CH2]C(N)CC(C)=O | 312
C-C: [CH2]SC + CC(=O)C[CH]N | 319
C-N: CSC[CH]CC(C)=O + amino radical, [NH2] | 360
C-C: CSC[CH]N + [CH2]C(C)=O | 323
C-C: [CH2]C(N)CSC + acetyl radical, C[C]=O | 357
C-C: CSCC(N)C[C]=O + methyl radical, [CH3] | 356
C-H: [CH2]SCC(N)CC(C)=O + hydrogen atom, [H] | 392
C-H: CS[CH]C(N)CC(C)=O + hydrogen atom, [H] | 401
C-H: CSC[C](N)CC(C)=O + hydrogen atom, [H] | 376
N-H: CSCC([NH])CC(C)=O + hydrogen atom, [H] | 426
C-H: CSCC(N)[CH]C(C)=O + hydrogen atom, [H] | 391
C-H: [CH2]C(=O)CC(N)CSC + hydrogen atom, [H] | 408

CSCC(N)CO

C-S: methyl radical, [CH3] + NC(CO)C[S] | 306
C-S: C[S] + [CH2]C(N)CO | 308
C-C: [CH2]SC + N[CH]CO | 323
C-N: CSC[CH]CO + amino radical, [NH2] | 362
C-C: CSC[CH]N + [CH2]O | 335
C-O: [CH2]C(N)CSC + hydroxyl radical, [OH] | 402
C-H: [CH2]SCC(N)CO + hydrogen atom, [H] | 392
C-H: CS[CH]C(N)CO + hydrogen atom, [H] | 390
C-H: CSC[C](N)CO + hydrogen atom, [H] | 378
N-H: CSCC([NH])CO + hydrogen atom, [H] | 421
C-H: CSCC(N)[CH]O + hydrogen atom, [H] | 391
O-H: CSCC(N)C[O] + hydrogen atom, [H] | 446

CSCC(N)O

C-S: methyl radical, [CH3] + NC(O)C[S] | 308
C-S: C[S] + [CH2]C(N)O | 316
C-C: [CH2]SC + N[CH]O | 338
C-N: CSC[CH]O + amino radical, [NH2] | 365
C-O: CSC[CH]N + hydroxyl radical, [OH] | 390
C-H: [CH2]SCC(N)O + hydrogen atom, [H] | 392
C-H: CS[CH]C(N)O + hydrogen atom, [H] | 396
C-H: CSC[C](N)O + hydrogen atom, [H] | 387
N-H: CSCC([NH])O + hydrogen atom, [H] | 429
O-H: CSCC(N)[O] + hydrogen atom, [H] | 446

C[Si](C)(C)C(N)CB(O)O

C-Si: methyl radical, [CH3] + C[Si](C)C(N)CB(O)O | 388
C-Si: C[Si](C)C + N[CH]CB(O)O | 336
C-N: C[Si](C)(C)[CH]CB(O)O + amino radical, [NH2] | 349
C-C: C[Si](C)(C)[CH]N + [CH2]B(O)O | 318
C-B: [CH2]C(N)[Si](C)(C)C + O[B]O | 438
B-O: C[Si](C)(C)C(N)C[B]O + hydroxyl radical, [OH] | 628
C-H: [CH2][Si](C)(C)C(N)CB(O)O + hydrogen atom, [H] | 423
C-H: C[Si](C)(C)[C](N)CB(O)O + hydrogen atom, [H] | 362
N-H: C[Si](C)(C)C([NH])CB(O)O + hydrogen atom, [H] | 394
C-H: C[Si](C)(C)C(N)[CH]B(O)O + hydrogen atom, [H] | 381
O-H: C[Si](C)(C)C(N)CB([O])O + hydrogen atom, [H] | 479

C[Si](C)(C)CC(N)CC(=O)O

C-Si: methyl radical, [CH3] + C[Si](C)CC(N)CC(=O)O | 388
C-Si: C[Si](C)C + [CH2]C(N)CC(=O)O | 382
C-C: [CH2][Si](C)(C)C + N[CH]CC(=O)O | 337
C-N: C[Si](C)(C)C[CH]CC(=O)O + amino radical, [NH2] | 358
C-C: C[Si](C)(C)C[CH]N + [CH2]C(=O)O | 334
C-C: [CH2]C(N)C[Si](C)(C)C + O=[C]O | 397
C-O: C[Si](C)(C)CC(N)C[C]=O + hydroxyl radical, [OH] | 459
C-H: [CH2][Si](C)(C)CC(N)CC(=O)O + hydrogen atom, [H] | 423
C-H: C[Si](C)(C)[CH]C(N)CC(=O)O + hydrogen atom, [H] | 410
C-H: C[Si](C)(C)C[C](N)CC(=O)O + hydrogen atom, [H] | 380
N-H: C[Si](C)(C)CC([NH])CC(=O)O + hydrogen atom, [H] | 426
C-H: C[Si](C)(C)CC(N)[CH]C(=O)O + hydrogen atom, [H] | 398
O-H: C[Si](C)(C)CC(N)CC([O])=O + hydrogen atom, [H] | 462

C[Si](C)(C)CCN

C-Si: methyl radical, [CH3] + C[Si](C)CCN | 387
C-Si: C[Si](C)C + [CH2]CN | 378
C-C: [CH2][Si](C)(C)C + [CH2]N | 333
C-N: [CH2]C[Si](C)(C)C + amino radical, [NH2] | 348
C-H: [CH2][Si](C)(C)CCN + hydrogen atom, [H] | 424
C-H: C[Si](C)(C)[CH]CN + hydrogen atom, [H] | 407
C-H: C[Si](C)(C)C[CH]N + hydrogen atom, [H] | 380
N-H: C[Si](C)(C)CC[NH] + hydrogen atom, [H] | 417

Cc1ccc(C(N)C[N+](=O)[O-])cc1

C-C: methyl radical, [CH3] + NC(C[N+](=O)[O-])c1cc[c]cc1 | 434
C-C: Cc1cc[c]cc1 + N[CH]C[N+](=O)[O-] | 391
C-N: Cc1ccc([CH]C[N+](=O)[O-])cc1 + amino radical, [NH2] | 316
C-C: Cc1ccc([CH]N)cc1 + [CH2][N+](=O)[O-] | 305
C-H: [CH2]c1ccc(C(N)C[N+](=O)[O-])cc1 + hydrogen atom, [H] | 378
C-H: Cc1[c]cc(C(N)C[N+](=O)[O-])cc1 + hydrogen atom, [H] | 471
C-H: Cc1c[c]c(C(N)C[N+](=O)[O-])cc1 + hydrogen atom, [H] | 473
C-H: Cc1ccc([C](N)C[N+](=O)[O-])cc1 + hydrogen atom, [H] | 336
N-H: Cc1ccc(C([NH])C[N+](=O)[O-])cc1 + hydrogen atom, [H] | 429
C-H: Cc1ccc(C(N)[CH][N+](=O)[O-])cc1 + hydrogen atom, [H] | 410
C-N: [CH2]C(N)c1ccc(C)cc1 + O=[N+][O-] | 263